Calculated conformers (gas phase, atoms numbered as in the SMILES, hydrogens last, from a machine-learned potential, ±0.004 eV)

CC(C)c1nccc([C@H](O)F)c1S(=O)(=O)CN

| conformer | shape | energy above the lowest (eV) |
| --- | --- | --- |
| 1 | C1-C2-C4-N5 -49°; C7-C8-C9-O10 -105°; C8-C9-O10-H28 -59°; C8-C12-S13-O14 -151°; C12-S13-C16-N17 179°; hydrogen bond O10-H···O15 1.77 Å | 0.000 |
| 2 | C1-C2-C4-N5 -49°; C7-C8-C9-O10 -104°; C8-C9-O10-H28 -58°; C8-C12-S13-O14 -156°; C12-S13-C16-N17 63°; hydrogen bond O10-H···O15 1.77 Å | 0.074 |
| 3 | C1-C2-C4-N5 -70°; C7-C8-C9-O10 101°; C8-C9-O10-H28 89°; C8-C12-S13-O14 136°; C12-S13-C16-N17 63°; hydrogen bond O10-H···O15 2.00 Å | 0.086 |
| 4 | C1-C2-C4-N5 -95°; C7-C8-C9-O10 -108°; C8-C9-O10-H28 -59°; C8-C12-S13-O14 -167°; C12-S13-C16-N17 -140°; hydrogen bond O10-H···O15 1.77 Å | 0.114 |

CC(C)c1nccc(N(C)C)c1C[C@H]1N[C@@H](C(=O)O)NC[C@H]1F

| conformer | shape | energy above the lowest (eV) |
| --- | --- | --- |
| 1 | C1-C2-C4-N5 58°; C7-C8-N9-C10 99°; C8-C12-C13-C14 -93°; C12-C13-C14-N15 55°; N15-C16-C17-O18 51°; C13 on C14 equatorial; C17 on C16 equatorial; F23 on C22 axial | 0.000 |
| 2 | C1-C2-C4-N5 -62°; C7-C8-N9-C10 -23°; C8-C12-C13-C14 -97°; C12-C13-C14-N15 54°; N15-C16-C17-O18 156°; C13 on C14 equatorial; C17 on C16 equatorial; F23 on C22 axial; hydrogen bond O19-H···N15 1.99 Å | 0.011 |
| 3 | C1-C2-C4-N5 -55°; C7-C8-N9-C10 -109°; C8-C12-C13-C14 104°; C12-C13-C14-N15 160°; N15-C16-C17-O18 65°; C13 on C14 equatorial; C17 on C16 equatorial; F23 on C22 axial | 0.012 |
| 4 | C1-C2-C4-N5 68°; C7-C8-N9-C10 -98°; C8-C12-C13-C14 80°; C12-C13-C14-N15 65°; N15-C16-C17-O18 69°; C13 on C14 equatorial; C17 on C16 equatorial; F23 on C22 axial | 0.049 |

CC(C)c1nccc(P(C)C)n1

| conformer | shape | energy above the lowest (eV) |
| --- | --- | --- |
| 1 | C1-C2-C4-N5 -127°; C7-C8-P9-C10 -140° | 0.000 |
| 2 | C1-C2-C4-N5 54°; C7-C8-P9-C10 -133° | 0.001 |
| 3 | C1-C2-C4-N5 118°; C7-C8-P9-C10 -131° | 0.011 |
| 4 | C1-C2-C4-N5 -62°; C7-C8-P9-C10 -130° | 0.014 |
| 5 | C1-C2-C4-N5 121°; C7-C8-P9-C10 172° | 0.022 |

CC(C)c1nccn1C#C[C@H]1CS[C@](C)(O)O1

| conformer | shape | energy above the lowest (eV) |
| --- | --- | --- |
| 1 | C1-C2-C4-N5 22°; S13-C14-O16-H33 -26° | 0.000 |
| 2 | C1-C2-C4-N5 100°; S13-C14-O16-H33 -25° | 0.002 |
| 3 | C1-C2-C4-N5 99°; S13-C14-O16-H33 -26° | 0.003 |
| 4 | C1-C2-C4-N5 -22°; S13-C14-O16-H33 -26° | 0.006 |
| 5 | C1-C2-C4-N5 -116°; S13-C14-O16-H33 -27° | 0.047 |